**Calculated enthalpies of homolysis (gas phase, 298.15 K, some bonds left out, ±3 kJ/mol)**

C=Cc1ncc(C(C)(C)C)cn1

bond	radicals formed	enthalpy of homolysis (kJ/mol)
C-C	C=Cc1ncc([C](C)C)cn1 + [CH3]	314.2
C-C	C=Cc1nc[c]cn1 + C[C](C)C	422.2
C-H	[CH2]C(C)(C)c1cnc(C=C)nc1 + [H]	429.2
C-H	C=Cc1n[c]c(C(C)(C)C)cn1 + [H]	436.0
C-H	C=[C]c1ncc(C(C)(C)C)cn1 + [H]	469.7
C-H	[CH]=Cc1ncc(C(C)(C)C)cn1 + [H]	470.2
C-C	[CH]=C + CC(C)(C)c1cn[c]nc1	481.2

COc1ccc(C2C(=O)NC(=O)C2B(O)O)cc1

bond	radicals formed	enthalpy of homolysis (kJ/mol)
C-O	[CH3] + [O]c1ccc(C2C(=O)NC(=O)C2B(O)O)cc1	272.0
C-H	COc1ccc([C]2C(=O)NC(=O)C2B(O)O)cc1 + [H]	334.1
C-H	COc1ccc(C2[C](B(O)O)C(=O)NC2=O)cc1 + [H]	375.9
C-C	COc1cc[c]cc1 + O=C1[CH]C(B(O)O)C(=O)N1	404.2
C-H	[CH2]Oc1ccc(C2C(=O)NC(=O)C2B(O)O)cc1 + [H]	408.9
C-O	C[O] + O=C1NC(=O)C(c2cc[c]cc2)C1B(O)O	427.2
C-B	COc1ccc(C2[CH]C(=O)NC2=O)cc1 + O[B]O	430.0
C-H	COc1c[c]c(C2C(=O)NC(=O)C2B(O)O)cc1 + [H]	470.4
C-H	COc1[c]cc(C2C(=O)NC(=O)C2B(O)O)cc1 + [H]	471.3
O-H	COc1ccc(C2C(=O)NC(=O)C2B([O])O)cc1 + [H]	490.1
B-O	COc1ccc(C2C(=O)NC(=O)C2[B]O)cc1 + [OH]	633.9